**Conformers of CS[C@H](C=O)/C=C\S(C)(=O)=O (computed, gas phase, atoms numbered as in the SMILES, hydrogens last, from a machine-learned potential, ±0.1 kcal/mol)**

| conformer | shape | energy above the lowest (kcal/mol) |
| --- | --- | --- |
| 1 | C1-S2-C3-C4 68°; S2-C3-C4-O5 -104°; S2-C3-C6-C7 -85°; C6-C7-S8-C9 93° | 0.00 |
| 2 | C1-S2-C3-C4 64°; S2-C3-C4-O5 -98°; S2-C3-C6-C7 177°; C6-C7-S8-C9 -104° | 0.14 |
| 3 | C1-S2-C3-C4 -161°; S2-C3-C4-O5 -118°; S2-C3-C6-C7 -104°; C6-C7-S8-C9 -121° | 0.50 |
| 4 | C1-S2-C3-C4 -95°; S2-C3-C4-O5 -119°; S2-C3-C6-C7 -78°; C6-C7-S8-C9 97° | 1.34 |
| 5 | C1-S2-C3-C4 -89°; S2-C3-C4-O5 -125°; S2-C3-C6-C7 -167°; C6-C7-S8-C9 -105° | 2.38 |